## Calculated geometry (isolated molecules, Å, at the energy minimum)

### C=C(C)COCOCCC#N, C8H13NO2

24
C=C(C)COCOCCC#N C8H13NO2
C 1.2324 -0.6571 -2.5573
C 1.5933 0.0514 -1.4887
C 2.4358 1.2886 -1.5661
C 1.1800 -0.3140 -0.0979
O 0.2835 -1.4144 -0.1066
C -0.1504 -1.7641 1.1669
O -0.9197 -0.7606 1.7805
C -2.1253 -0.4897 1.0949
C -2.6188 0.8655 1.5714
C -1.6885 1.9271 1.1868
N -0.9389 2.7440 0.8599
H 1.5458 -0.3548 -3.5468
H 0.6202 -1.5405 -2.4611
H 3.3449 1.1799 -0.9716
H 2.7226 1.4994 -2.5937
H 1.8935 2.1492 -1.1706
H 2.0668 -0.5714 0.4964
H 0.7129 0.5526 0.3777
H -0.7337 -2.6782 1.0408
H 0.6886 -1.9290 1.8456
H -2.8742 -1.2528 1.3266
H -1.9574 -0.4742 0.0171
H -3.5958 1.0805 1.1403
H -2.7177 0.8623 2.6555

Rotational constants (GHz): 1.433, 0.713, 0.541

### C=C(C)COCOCCCl, C7H13ClO2

23
C=C(C)COCOCCCl C7H13ClO2
C -1.1904 0.6397 2.5261
C -1.1440 -0.4113 1.7059
C -2.2596 -1.4028 1.5795
C 0.0666 -0.6610 0.8525
O -0.2519 -0.7165 -0.5401
C -0.5837 0.5345 -1.0742
O 0.5000 1.4168 -1.1453
C 1.4691 1.0790 -2.1228
C 2.5377 0.1683 -1.5491
Cl 3.8186 -0.0649 -2.7694
H -0.3714 1.3443 2.5775
H -2.0420 0.8153 3.1693
H -1.9142 -2.4038 1.8431
H -2.6112 -1.4520 0.5491
H -3.0955 -1.1412 2.2240
H 0.8256 0.1022 1.0339
H 0.4917 -1.6389 1.0791
H -1.3273 1.0408 -0.4578
H -0.9758 0.3264 -2.0711
H 0.9955 0.6028 -2.9854
H 1.9254 2.0114 -2.4490
H 2.9974 0.6198 -0.6752
H 2.1394 -0.8086 -1.3007

Rotational constants (GHz): 2.646, 0.419, 0.407

### C=C(C)COCOCN, C6H13NO2

22
C=C(C)COCOCN C6H13NO2
C 1.2585 1.1558 2.0612
C 1.5388 0.7579 0.8189
C 2.8670 0.1922 0.4192
C 0.5074 0.8614 -0.2687
O 0.2240 -0.4030 -0.8698
C -0.4765 -1.2706 -0.0123
O -1.7802 -0.8568 0.2597
C -2.6635 -0.9536 -0.8621
N -2.6553 0.1498 -1.7726
H 1.9983 1.1082 2.8488
H 0.2809 1.5425 2.3156
H 3.3208 0.7998 -0.3658
H 2.7471 -0.8113 0.0108
H 3.5493 0.1490 1.2648
H 0.8835 1.4795 -1.0845
H -0.4114 1.3071 0.1168
H -0.4738 -2.2344 -0.5256
H 0.0212 -1.3445 0.9552
H -3.6564 -1.0490 -0.4314
H -2.4198 -1.8640 -1.4142
H -2.9296 1.0028 -1.3070
H -1.7305 0.2812 -2.1569

Rotational constants (GHz): 3.367, 0.815, 0.796

### C=C(C)COCOCNC(C)=O, C8H15NO3

27
C=C(C)COCOCNC(C)=O C8H15NO3
C 1.0937 -1.7634 1.4438
C 1.7727 -0.9099 0.6751
C 2.9701 -1.3058 -0.1326
C 1.3716 0.5308 0.6092
O 1.1616 0.8781 -0.7599
C 0.7217 2.2004 -0.9110
O -0.5655 2.4159 -0.4144
C -1.5639 1.7139 -1.1346
N -1.7005 0.3424 -0.7419
C -2.6669 -0.0597 0.1384
C -2.6181 -1.5195 0.5172
O -3.5290 0.6879 0.5576
H 0.2354 -1.4391 2.0168
H 1.3910 -2.7995 1.5313
H 2.8058 -1.0936 -1.1882
H 3.8440 -0.7294 0.1766
H 3.1924 -2.3638 -0.0136
H 2.1681 1.1689 1.0120
H 0.4623 0.7070 1.1855
H 1.3693 2.8893 -0.3657
H 0.7607 2.3960 -1.9848
H -1.3332 1.7636 -2.2011
H -2.5069 2.2047 -0.9210
H -0.9401 -0.2814 -0.9472
H -1.6835 -2.0011 0.2389
H -2.7700 -1.6029 1.5901
H -3.4430 -2.0300 0.0234

Rotational constants (GHz): 1.158, 0.648, 0.455